A distorted molecule, calculated positions (Å) and forces (eV/Å, ±0.009). Atoms in the order of the SMILES, hydrogens last

**CS/N=C\C=C/OC(C)=O**

Energy above the relaxed shape: 0.356 eV

19
positions, forces
C -0.894 3.570 -3.049 1.119 -0.862 -1.186
S 0.329 2.559 -2.176 -1.224 -0.151 0.281
N -0.873 1.596 -1.382 0.960 -0.717 0.832
C -0.476 0.669 -0.542 0.925 0.896 -1.186
C 0.942 0.318 -0.238 -1.645 -0.641 0.552
C 1.255 -0.694 0.607 1.601 1.988 -1.197
O 0.315 -1.405 1.232 -0.554 0.036 -0.071
C 0.771 -2.368 2.065 -3.365 -0.835 0.428
C -0.446 -3.085 2.636 2.400 -1.799 0.299
O 1.894 -2.611 2.270 2.455 -0.368 0.415
H -0.301 4.263 -3.648 -0.183 0.035 -0.023
H -1.548 4.088 -2.414 -0.575 0.690 1.118
H -1.494 2.933 -3.701 0.232 0.031 0.004
H -1.277 0.097 -0.098 0.018 -0.088 0.162
H 1.730 0.884 -0.699 0.187 0.035 -0.043
H 2.304 -0.896 0.858 -0.626 -0.193 -0.072
H -1.057 -2.447 3.168 -1.235 1.581 0.994
H -0.101 -3.882 3.335 -0.172 0.596 -0.622
H -1.022 -3.537 1.862 -0.316 -0.232 -0.687